## Tautomers (calculated, isolated molecules, 298.15 K, machine-learned potential, ±3 kJ/mol)

tautomer A,tautomer B,ΔH (A to B) (kJ/mol),ΔG (A to B) (kJ/mol),B at equilibrium (%)
C=C(O)CC(=O)OC,COC(O)=CC(C)=O,-9.5,-9.2,98
COC(=O)C=C(C)O,COC(O)=CC(C)=O,42.1,41.4,<1
C=C(O)C=C(O)OC,COC(O)=CC(C)=O,-93.5,-94.2,>99
COC(=O)CC(C)=O,COC(O)=CC(C)=O,29.1,34.4,<1
COc1ccc(CC(=O)CC(O)C=N)cc1,COc1ccc(CC(=O)C=C(O)CN)cc1,-38.9,-37.7,>99
COc1ccc(C=C(O)C=C(O)CN)cc1,COc1ccc(CC(=O)C=C(O)CN)cc1,-50.6,-50.8,>99
COc1ccc(CC(=O)CC(=O)CN)cc1,COc1ccc(CC(=O)C=C(O)CN)cc1,-2.4,0.0,50
COc1ccc(CC(O)=CC(=O)CN)cc1,COc1ccc(CC(=O)C=C(O)CN)cc1,5.9,8.2,3
COc1ccc(C=C(O)CC(=O)P(C)C)cc1,COc1ccc(CC(=O)C=C(O)P(C)C)cc1,-33.5,-31.2,>99
COc1ccc(C=C(O)C=C(O)P(C)C)cc1,COc1ccc(CC(=O)C=C(O)P(C)C)cc1,-51.3,-50.2,>99
COc1ccc(CC(=O)CC(=O)P(C)C)cc1,COc1ccc(CC(=O)C=C(O)P(C)C)cc1,-3.7,-0.5,55
COc1ccc(CC(O)=CC(=O)P(C)C)cc1,COc1ccc(CC(=O)C=C(O)P(C)C)cc1,4.7,6.0,8
COc1ccc(C=C(O)CC(O)=S)cc1,COc1ccc(CC(=O)C=C(O)S)cc1,-40.6,-40.2,>99
COc1ccc(C=C(O)CC(=O)S)cc1,COc1ccc(CC(=O)C=C(O)S)cc1,-15.2,-14.6,>99
COc1ccc(CC(=O)CC(=O)S)cc1,COc1ccc(CC(=O)C=C(O)S)cc1,11.0,14.0,<1
COc1ccc(CC(O)=CC(=O)S)cc1,COc1ccc(CC(=O)C=C(O)S)cc1,22.5,22.0,<1